Enthalpies of isomers (calculated, isolated molecules, 298.15 K):

C7H13BrO2 (±0.02 eV)

isomer,enthalpy above the lowest of these (eV)
CC(C)[C@@H](Br)CCC(=O)O,0.000
CC(C)(C)[C@@H](Br)CC(=O)O,0.018
CC(C)(C)COC(=O)CBr,0.536

C7H9NO (±0.008 eV)

isomer,enthalpy above the lowest of these (eV)
C=CC/C=C/OCC#N,0.000
C=CC/C=C\OCC#N,0.066

C13H27FN4O (±0.013 eV)

isomer,enthalpy above the lowest of these (eV)
C=C[C@@H]1[C@H](F)C[C@@H](NOCC)CN[C@@]1(CN)N(C)C,0.000
C=C[C@@H]1[C@@H](F)C[C@H](NOCC)CN[C@@]1(CN)N(C)C,0.016
C=C[C@@H]1[C@@H](F)C[C@H](NOCC)CN[C@]1(CN)N(C)C,0.058
C=C[C@@H]1[C@@H](F)C[C@@H](NOCC)CN[C@]1(CN)N(C)C,0.120

C9H9BrO2 (±0.02 eV)

isomer,enthalpy above the lowest of these (eV)
O=C(Cc1ccccc1)OCBr,0.000
O=C(CBr)OCc1ccccc1,0.072
COc1ccc(CC(=O)Br)cc1,0.438

C18H20F2O2S (±0.014 eV)

isomer,enthalpy above the lowest of these (eV)
CS(=O)(=O)[C@@H]1C[C@@](F)(C#Cc2ccccc2)CC[C@H]2C[C@@H](F)[C@H]21,0.000
CS(=O)(=O)[C@@H]1C[C@@](F)(C#Cc2ccccc2)CC[C@@H]2C[C@H](F)[C@H]21,0.097
CS(=O)(=O)[C@@H]1C[C@](F)(C#Cc2ccccc2)CC[C@@H]2C[C@@H](F)[C@@H]21,0.142
CS(=O)(=O)[C@@H]1C[C@@](F)(C#Cc2ccccc2)CC[C@@H]2C[C@@H](F)[C@H]21,0.178

C11H10N2O2 (±0.011 eV)

isomer,enthalpy above the lowest of these (eV)
C#CC/C=N\OC(=O)Cc1ccncc1,0.000
C#CC/C=N/OC(=O)Cc1ccncc1,0.010

C4H6N2O5 (±0.009 eV)

isomer,enthalpy above the lowest of these (eV)
O=C(O)[C@@H](N[C@H]1CO1)[N+](=O)[O-],0.000
O=C(O)[C@@H](N[C@@H]1CO1)[N+](=O)[O-],0.017

C8H9NO2S (±0.01 eV)

isomer,enthalpy above the lowest of these (eV)
NC(=O)/C=C(\O)Cc1cccs1,0.000
NC(=O)/C=C(/O)Cc1cccs1,0.409